Effects of one substituent (calculated, gas phase, 298.15 K, from a machine-learned potential, ±0.02 eV)

Bond dissociation enthalpy:

substituent	molecule	product	bond dissociation enthalpy (eV)
methoxy	COC(N)C(=O)NCN(C)C	COC(N)C(=O)N[CH]N(C)C + [H]	4.008
methoxycarbonyl	COC(=O)C(N)C(=O)NCN(C)C	COC(=O)C(N)C(=O)N[CH]N(C)C + [H]	4.075
2-thienyl	CN(C)CNC(=O)C(N)c1cccs1	CN(C)[CH]NC(=O)C(N)c1cccs1 + [H]	4.045
methylsulfonyl	CN(C)CNC(=O)C(N)S(C)(=O)=O	CN(C)[CH]NC(=O)C(N)S(C)(=O)=O + [H]	3.999
dimethylamino	CN(C)CNC(=O)C(N)N(C)C	CN(C)[CH]NC(=O)C(N)N(C)C + [H]	4.012
acetoxy	CC(=O)OC(N)C(=O)NCN(C)C	CC(=O)OC(N)C(=O)N[CH]N(C)C + [H]	4.018
methoxymethyl	COCC(N)C(=O)NCN(C)C	COCC(N)C(=O)N[CH]N(C)C + [H]	4.036
ethynyl	C#CC(N)C(=O)NCN(C)C	C#CC(N)C(=O)N[CH]N(C)C + [H]	4.014

Hydrogenation of the C=O bond with [H][H]:

substituent	molecule	product	reaction enthalpy (eV)
2-thienyl	O=C(c1cccs1)C1CO1	OC(c1cccs1)C1CO1	-0.679
2-furyl	O=C(c1ccco1)C1CO1	OC(c1ccco1)C1CO1	-0.689
4-chlorophenyl	O=C(c1ccc(Cl)cc1)C1CO1	OC(c1ccc(Cl)cc1)C1CO1	-0.723
chloromethyl	O=C(CCl)C1CO1	OC(CCl)C1CO1	-0.901
carboxymethyl	O=C(O)CC(=O)C1CO1	O=C(O)CC(O)C1CO1	-0.845
hydroxymethyl	O=C(CO)C1CO1	OCC(O)C1CO1	-0.723
allyl	C=CCC(=O)C1CO1	C=CCC(O)C1CO1	-0.749
silyl	O=C([SiH3])C1CO1	OC([SiH3])C1CO1	-0.849

Proton affinity:

substituent	molecule	product	proton affinity (eV)
hydroxymethyl	Nc1cccc(NC(=O)CCO)c1	Nc1cccc(NC(=[OH+])CCO)c1	9.589
trifluoromethyl	Nc1cccc(NC(=O)CC(F)(F)F)c1	Nc1cccc(NC(=[OH+])CC(F)(F)F)c1	9.143
methylsulfonyl	CS(=O)(=O)CC(=O)Nc1cccc(N)c1	CS(=O)(=O)CC(=[OH+])Nc1cccc(N)c1	9.234
tert-butyl	CC(C)(C)CC(=O)Nc1cccc(N)c1	CC(C)(C)CC(=[OH+])Nc1cccc(N)c1	9.568
carbamoyl	NC(=O)CC(=O)Nc1cccc(N)c1	NC(=O)CC(=[OH+])Nc1cccc(N)c1	9.607
vinyl	C=CCC(=O)Nc1cccc(N)c1	C=CCC(=[OH+])Nc1cccc(N)c1	9.456
phenyl	Nc1cccc(NC(=O)Cc2ccccc2)c1	Nc1cccc(NC(=[OH+])Cc2ccccc2)c1	9.483
isopropyl	CC(C)CC(=O)Nc1cccc(N)c1	CC(C)CC(=[OH+])Nc1cccc(N)c1	9.422